Computed bond dissociation enthalpies (gas phase, 298.15 K, from a machine-learned potential, ±0.02 eV):

COC(=O)CCCCl

bond	radicals formed	bond dissociation enthalpy (eV)
C-Cl	[CH2]CCC(=O)OC + chlorine atom ([Cl])	3.734
C-C	[CH2]C(=O)OC + [CH2]CCl	3.760
C-O	methyl radical ([CH3]) + [O]C(=O)CCCCl	3.838
C-C	[CH2]CC(=O)OC + [CH2]Cl	3.886
C-C	CO[C]=O + [CH2]CCCl	4.117
C-H	COC(=O)[CH]CCCl + hydrogen atom ([H])	4.130
C-H	COC(=O)CC[CH]Cl + hydrogen atom ([H])	4.251
C-H	COC(=O)C[CH]CCl + hydrogen atom ([H])	4.311
C-H	[CH2]OC(=O)CCCCl + hydrogen atom ([H])	4.314
C-O	methoxy radical (C[O]) + O=[C]CCCCl	4.377

CC#CC(=O)CCCl

bond	radicals formed	bond dissociation enthalpy (eV)
C-C	CC#C[C]=O + [CH2]CCl	3.570
C-C	[CH2]C(=O)C#CC + [CH2]Cl	3.578
C-Cl	[CH2]CC(=O)C#CC + chlorine atom ([Cl])	3.651
C-H	[CH2]C#CC(=O)CCCl + hydrogen atom ([H])	3.924
C-H	CC#CC(=O)[CH]CCl + hydrogen atom ([H])	4.033
C-H	CC#CC(=O)C[CH]Cl + hydrogen atom ([H])	4.248
C-C	[C]#CC + O=[C]CCCl	5.058
C-C	methyl radical ([CH3]) + [C]#CC(=O)CCCl	5.499